# Enthalpies of isomers (computed, isolated molecules, 298.15 K)

## C14H20N4O5 (±0.3 kcal/mol)

isomer	relative enthalpy (kcal/mol)
COC(=O)[C@@H](O[C@H]1CCC[C@@]1(NN)C(=O)O)c1cnc(C)cn1	4.8
COC(=O)[C@@H](O[C@@H]1CCC[C@@]1(NN)C(=O)O)c1cnc(C)cn1	0.0
COC(=O)[C@@H](O[C@H]1CCC[C@]1(NN)C(=O)O)c1cnc(C)cn1	4.3
COC(=O)[C@@H](O[C@@H]1CCC[C@]1(NN)C(=O)O)c1cnc(C)cn1	5.6

## C8H11NO4 (±0.6 kcal/mol)

isomer	relative enthalpy (kcal/mol)
COC(=O)[C@@H]1CCN(C=O)C(=O)C1	0.0
CC(=O)/C=C/C(=O)OCNC(C)=O	13.0
C=CO[C@@H](/C=C/CC(C)=O)[N+](=O)[O-]	115.0
C=CCCC(=O)O[C@@H](C=C)[N+](=O)[O-]	101.9
C=C(CO/C=C\CC(=O)O)C(N)=O	25.0

## C9H13N5O (±0.7 kcal/mol)

isomer	relative enthalpy (kcal/mol)
C[C@@H](O)Cc1nnc(N(C)C)nc1C#N	40.4
N#C[C@@H]1NN[C@H]2N[C@@H](C#CNO)CC[C@@H]21	124.3
O=C(Nc1cnccn1)N[C@@H]1CCNC1	0.0
O=C(Nc1cnncn1)NC1CCCC1	11.0
NN[C@H]1C[C@@H](NC(=O)c2ccncn2)C1	39.1
CO[C@@]12C[C@@H](/N=C/c3nnn[nH]3)C[C@@H]1C2	75.7

## C6H8BrNO (±0.4 kcal/mol)

isomer	relative enthalpy (kcal/mol)
C=C[C@@H]1CC(=O)N(Br)C1	19.7
CC#C[C@@H](Br)CC(N)=O	16.3
CC(=O)CC[C@@H](Br)C#N	0.0
N#C[C@@H](Br)CC[C@H]1CO1	29.9
CC#CC[C@@H](Br)C(N)=O	15.9
CC#CCC(=O)NCBr	19.3
CC(C)c1cc(Br)on1	27.6
CN(C)c1cocc1Br	27.1

## C12H22BN5O3S (±0.3 kcal/mol)

isomer	relative enthalpy (kcal/mol)
CC(C)(B(O)O)[C@@H]1CCC[C@H](C(=O)NCc2nnns2)CN1	0.0
CC(C)(B(O)O)[C@@H]1CCC[C@@H](C(=O)NCc2nnns2)CN1	2.1

## C13H14OS (±0.2 kcal/mol)

isomer	relative enthalpy (kcal/mol)
C=C[C@@H](S/C=C\C=O)c1ccc(C)cc1	1.8
C=C[C@@H](S/C=C/C=O)c1ccc(C)cc1	0.0

## C15H28F2N2O2 (±0.3 kcal/mol)

isomer	relative enthalpy (kcal/mol)
CCOCC(C)(C)[C@@H]1CC[C@@H](NC)C[C@@]1(/C=N\O)C(F)F	1.7
CCOCC(C)(C)[C@@H]1CC[C@@H](NC)C[C@]1(/C=N\O)C(F)F	0.7
CCOCC(C)(C)[C@@H]1CC[C@@H](NC)C[C@]1(/C=N/O)C(F)F	0.0
CCOCC(C)(C)[C@@H]1CC[C@H](NC)C[C@@]1(/C=N/O)C(F)F	0.8

## C11H14ClNO2 (±0.2 kcal/mol)

isomer	relative enthalpy (kcal/mol)
CO/C(Cc1ccc(Cl)cc1)=N\CCO	3.5
CO/C(Cc1ccc(Cl)cc1)=N/CCO	0.0